# Calculated bond dissociation enthalpies of CC(F)Br (isolated molecules, 298.15 K, machine-learned potential, ±0.016 eV)

bond,radicals formed,bond dissociation enthalpy (eV)
C-C,methyl radical ([CH3]) + F[CH]Br,4.059
C-F,C[CH]Br + fluorine atom ([F]),4.853
C-Br,C[CH]F + bromine atom ([Br]),3.045
C-H,[CH2]C(F)Br + hydrogen atom ([H]),4.398
C-H,C[C](F)Br + hydrogen atom ([H]),4.270